Calculated bond lengths and angles (isolated molecules, atoms numbered as in the SMILES, hydrogens last)

C1CC[C@H]2CCC[C@@H]3CC[C@H]3[C@@H]2CC1:

bond	length (Å)
C1-C2	1.530
C2-C3	1.527
C3-C4	1.539
C4-C5	1.541
C5-C6	1.535
C6-C7	1.531
C7-C8	1.516
C8-C9	1.543
C9-C10	1.545
C10-C11	1.548
C11-C12	1.518
C12-C13	1.532
C13-C14	1.528
C14-C1	1.528
C12-C4	1.542
C11-C8	1.541

angle	value (degrees)
C2-C1-C14	114.5
C1-C2-C3	115.2
C2-C3-C4	115.8
C3-C4-C5	108.9
C3-C4-C12	110.1
C5-C4-C12	114.6
C4-C5-C6	116.4
C5-C6-C7	115.0
C6-C7-C8	111.1
C7-C8-C9	122.2
C7-C8-C11	117.6
C9-C8-C11	88.4
C8-C9-C10	87.9
C9-C10-C11	88.1

CSc1ccnnc1CN:

bond	length (Å)
C1-S2	1.796
S2-C3	1.747
C3:C4	1.379
C4:C5	1.395
C5:N6	1.324
N6:N7	1.339
N7:C8	1.323
C8-C9	1.514
C9-N10	1.447
C8:C3	1.416

angle	value (degrees)
C1-S2-C3	101.9
S2-C3-C4	125.4
S2-C3-C8	118.2
C4-C3-C8	116.5
C3-C4-C5	117.4
C4-C5-N6	124.2
C5-N6-N7	118.4
N6-N7-C8	121.1
N7-C8-C9	117.0
N7-C8-C3	122.5
C9-C8-C3	120.5
C8-C9-N10	116.7

O=CCS(=O)(=O)NCCO:

bond	length (Å)
O1=C2	1.211
C2-C3	1.503
C3-S4	1.796
S4=O5	1.427
S4=O6	1.423
S4-N7	1.607
N7-C8	1.459
C8-C9	1.521
C9-O10	1.412

angle	value (degrees)
O1-C2-C3	122.5
C2-C3-S4	109.0
C3-S4-O5	104.8
C3-S4-O6	106.0
C3-S4-N7	107.7
O5-S4-O6	122.8
O5-S4-N7	106.8
O6-S4-N7	108.0
S4-N7-C8	123.9
N7-C8-C9	113.3
C8-C9-O10	111.2

C[S@](=O)[C@H](O)CC(C)(C)C:

bond	length (Å)
C1-S2	1.794
S2=O3	1.495
S2-C4	1.844
C4-O5	1.395
C4-C6	1.512
C6-C7	1.539
C7-C8	1.527
C7-C9	1.527
C7-C10	1.528

angle	value (degrees)
C1-S2-O3	105.5
C1-S2-C4	98.4
O3-S2-C4	101.3
S2-C4-O5	106.8
S2-C4-C6	112.8
O5-C4-C6	112.3
C4-C6-C7	116.5
C6-C7-C8	110.9
C6-C7-C9	111.2
C6-C7-C10	107.1
C8-C7-C9	109.7
C8-C7-C10	108.8
C9-C7-C10	109.1